**Binding of pairs of molecules (calculated, gas phase, best geometry found, against the relaxed molecules far apart, ±0.4 kJ/mol)**

pair	energy gained on contact (kJ/mol)	closest contact
OC(O)(S)CBr with c1ccsc1 (thiophene)	21.7	H···C 2.35 Å
N=CC[SiH3] with C (methane)	6.3	H···H 2.53 Å
CP (methylphosphine) with S=C=S (carbon disulfide)	9.1	H···C 2.93 Å
C=CC/C=C/Cl with c1ccncc1 (pyridine)	19.4	H···N 2.69 Å
NO (hydroxylamine) with ClCl (chlorine)	21.3	N···Cl 2.58 Å
CB(C)C with OC=O	18.0	B···O 2.33 Å
CCNC(N)=S with Cc1ccccc1 (toluene)	31.4	H···H 2.67 Å
C#CC#N with FC(F)F (fluoroform)	13.4	N···H 2.38 Å